# Computed conformers (isolated molecules, atoms numbered as in the SMILES, hydrogens last, ±0.4 kJ/mol)

## COC[C@@H]1C=C[C@@H](N(C)C)C=C1

conformer	shape	energy above the lowest (kJ/mol)
1	C1-O2-C3-C4 -177°; O2-C3-C4-C5 -171°; C6-C7-N8-C9 70°	0.00
2	C1-O2-C3-C4 78°; O2-C3-C4-C5 -176°; C6-C7-N8-C9 -164°	5.08
3	C1-O2-C3-C4 -179°; O2-C3-C4-C5 63°; C6-C7-N8-C9 -69°	5.27
4	C1-O2-C3-C4 117°; O2-C3-C4-C5 -62°; C6-C7-N8-C9 55°	8.42
5	C1-O2-C3-C4 72°; O2-C3-C4-C5 46°; C6-C7-N8-C9 -69°	10.74

## CSc1cc(CO)n[nH]1

conformer	shape	energy above the lowest (kJ/mol)
1	C1-S2-C3-C4 85°; C4-C5-C6-O7 -176°; C5-C6-O7-H16 -5°; hydrogen bond O7-H···N8 2.07 Å	0.00
2	C1-S2-C3-C4 4°; C4-C5-C6-O7 -179°; C5-C6-O7-H16 -2°; hydrogen bond O7-H···N8 2.07 Å	3.00
3	C1-S2-C3-C4 84°; C4-C5-C6-O7 2°; C5-C6-O7-H16 177°	6.43
4	C1-S2-C3-C4 1°; C4-C5-C6-O7 -39°; C5-C6-O7-H16 173°	9.22

## CN[C@H]1NCCCC[C@H]2C[C@H]3CC[C@@H]3N(C(F)F)[C@@H]21

conformer	shape	energy above the lowest (kJ/mol)
1	C1-N2-C3-N4 52°; C14-N15-C16-F17 64°; C8 on C9 equatorial; C12 on C11 equatorial; C13 on C14 equatorial; C16 on N15 axial; C3 on C19 equatorial	0.00
2	C1-N2-C3-N4 163°; C14-N15-C16-F17 -68°	2.35
3	C1-N2-C3-N4 59°; C14-N15-C16-F17 60°	6.64
4	C1-N2-C3-N4 157°; C14-N15-C16-F17 -151°; C8 on C9 equatorial; C12 on C11 equatorial; C13 on C14 equatorial; C16 on N15 equatorial; C3 on C19 equatorial	12.05
5	C1-N2-C3-N4 -73°; C14-N15-C16-F17 70°; C8 on C9 equatorial; C12 on C11 equatorial; C13 on C14 equatorial; C16 on N15 axial; C3 on C19 equatorial	13.22

## CN[C@H]1NCCCC[C@H]2C[C@@H]3CC[C@@H]3N(C(F)F)[C@H]21

conformer	shape	energy above the lowest (kJ/mol)
1	C1-N2-C3-N4 83°; C14-N15-C16-F17 -166°	0.00
2	C1-N2-C3-N4 79°; C14-N15-C16-F17 -64°; C8 on C9 axial; C12 on C11 axial; C13 on C14 axial; C16 on N15 equatorial; C3 on C19 equatorial	2.32
3	C1-N2-C3-N4 80°; C14-N15-C16-F17 53°	2.97
4	C1-N2-C3-N4 82°; C14-N15-C16-F17 53°	4.69
5	C1-N2-C3-N4 162°; C14-N15-C16-F17 49°	6.67